**Effects of one substituent, calculated (gas phase, 298.15 K, ±0.02 eV)**

**Deprotonation enthalpy**

substituent,molecule,product,deprotonation enthalpy (eV)
methyl,CCNC(=O)NCC(C)(C)C,CCNC(=O)[N-]CC(C)(C)C,15.549
carbamoyl,CC(C)(C)CNC(=O)NCC(N)=O,CC(C)(C)C[N-]C(=O)NCC(N)=O,15.084
phenyl,CC(C)(C)CNC(=O)NCc1ccccc1,CC(C)(C)C[N-]C(=O)NCc1ccccc1,15.427
amino,CC(C)(C)CNC(=O)NCN,CC(C)(C)C[N-]C(=O)NCN,15.409
H,CNC(=O)NCC(C)(C)C,CNC(=O)[N-]CC(C)(C)C,15.581
bromo,CC(C)(C)CNC(=O)NCBr,CC(C)(C)C[N-]C(=O)NCBr,14.985
vinyl,C=CCNC(=O)NCC(C)(C)C,C=CCNC(=O)[N-]CC(C)(C)C,15.467
nitro,CC(C)(C)CNC(=O)NC[N+](=O)[O-],CC(C)(C)C[N-]C(=O)NC[N+](=O)[O-],15.039
hydroxymethyl,CC(C)(C)CNC(=O)NCCO,CC(C)(C)C[N-]C(=O)NCCO,15.137
dimethylamino,CN(C)CNC(=O)NCC(C)(C)C,CN(C)CNC(=O)[N-]CC(C)(C)C,15.547
methylthio,CSCNC(=O)NCC(C)(C)C,CSCNC(=O)[N-]CC(C)(C)C,15.285
hydroxy,CC(C)(C)CNC(=O)NCO,CC(C)(C)C[N-]C(=O)NCO,15.277
trifluoromethyl,CC(C)(C)CNC(=O)NCC(F)(F)F,CC(C)(C)C[N-]C(=O)NCC(F)(F)F,15.235
fluoro,CC(C)(C)CNC(=O)NCF,CC(C)(C)C[N-]C(=O)NCF,15.242
chloro,CC(C)(C)CNC(=O)NCCl,CC(C)(C)C[N-]C(=O)NCCl,15.101
methoxy,COCNC(=O)NCC(C)(C)C,COCNC(=O)[N-]CC(C)(C)C,15.390
benzyl,CC(C)(C)CNC(=O)NCCc1ccccc1,CC(C)(C)C[N-]C(=O)NCCc1ccccc1,15.383
cyclopropyl,CC(C)(C)CNC(=O)NCC1CC1,CC(C)(C)C[N-]C(=O)NCC1CC1,15.517
acetamido,CC(=O)NCNC(=O)NCC(C)(C)C,CC(=O)NCNC(=O)[N-]CC(C)(C)C,15.234
cyano,CC(C)(C)CNC(=O)NCC#N,CC(C)(C)C[N-]C(=O)NCC#N,15.104

**Proton affinity**

substituent,molecule,product,proton affinity (eV)
acetamido,CC(=O)NCC(N)c1ccco1,CC(=O)NCC([NH3+])c1ccco1,10.137
2-thienyl,NC(Cc1cccs1)c1ccco1,[NH3+]C(Cc1cccs1)c1ccco1,9.756
H,CC(N)c1ccco1,CC([NH3+])c1ccco1,9.589
4-aminophenyl,Nc1ccc(CC(N)c2ccco2)cc1,Nc1ccc(CC([NH3+])c2ccco2)cc1,9.933
cyano,N#CCC(N)c1ccco1,N#CCC([NH3+])c1ccco1,9.256
methylsulfonyl,CS(=O)(=O)CC(N)c1ccco1,CS(=O)(=O)CC([NH3+])c1ccco1,9.727
allyl,C=CCCC(N)c1ccco1,C=CCCC([NH3+])c1ccco1,9.767
cyclopropyl,NC(CC1CC1)c1ccco1,[NH3+]C(CC1CC1)c1ccco1,9.784
4-methylphenyl,Cc1ccc(CC(N)c2ccco2)cc1,Cc1ccc(CC([NH3+])c2ccco2)cc1,9.838
4-methoxyphenyl,COc1ccc(CC(N)c2ccco2)cc1,COc1ccc(CC([NH3+])c2ccco2)cc1,9.862